Reaction thermochemistry (calculated, gas phase, 298.15 K, ±0.7 kcal/mol):

| reaction | type | reaction enthalpy (kcal/mol) |
| --- | --- | --- |
| Cc1ccc(CO)nn1 + ClCl → OCc1ccc(CCl)nn1 + Cl | chlorination of a saturated carbon | -25.9 |
| Cc1ccc(CO)nn1 + O[N+](=O)[O-] → Cc1nnc(CO)cc1[N+](=O)[O-] + O | nitration of the aromatic ring with nitric acid | -24.0 |
| Cc1ccc(CO)nn1 + C → CO + Cc1ccc(C)nn1 | exchange of groups with methane | 6.2 |
| Cc1ccc(CO)nn1 + O[N+](=O)[O-] → Cc1cc([N+](=O)[O-])c(CO)nn1 + O | nitration of the aromatic ring with nitric acid | -24.4 |